One bond to hydrogen stretched or pressed, calculated positions (Å) and forces (eV/Å, ±0.009). Atoms in the order of the SMILES, hydrogens last

molecule                 bond    relaxed length (Å)  length (Å)  force on H, away from its neighbour (eV/Å)  energy above the relaxed shape (eV)
CC(C)(C)COCOCF           C7–H22  1.08                1.30        -3.96                                       0.53
CC[SiH2]OCCC(C)=O        C8–H21  1.09                1.42        -4.50                                       1.00
NCC[C@H](CO)c1ccc(N)cc1  C4–H20  1.08                1.00        3.70                                        0.15
CC(C)/C=C\C=C/C=O        C7–H20  1.09                1.00        3.85                                        0.15
O=C(O)CC(=O)CC(=O)O      C7–H14  1.09                1.30        -4.03                                       0.54
O=C(CO)C[C@H](O)F        C3–H9   1.10                1.21        -2.50                                       0.15
C#CC#CC[SiH3]            C5–H9   1.09                1.01        3.69                                        0.15
N#CCCC(=O)O              C4–H11  1.09                1.31        -3.97                                       0.53

## CC(C)(C)COCOCF

atom x y z Fx Fy Fz
C1 -1.98 0.17 -1.73 -0.01 0.00 0.00
C2 -0.93 0.68 -0.74 0.00 -0.01 -0.01
C3 -0.36 2.00 -1.24 0.00 0.02 -0.02
C4 -1.57 0.87 0.63 -0.02 0.01 -0.01
C5 0.16 -0.37 -0.66 -0.02 -0.05 -0.05
O6 1.18 0.06 0.24 0.25 -0.03 0.17
C7 2.21 -0.85 0.38 2.34 1.57 1.81
O8 1.81 -2.03 1.07 0.17 0.26 -0.08
C9 1.52 -1.81 2.39 0.04 0.02 0.09
F10 2.68 -1.59 3.11 -0.05 -0.04 -0.01
H11 -2.41 -0.77 -1.39 0.00 0.00 0.00
H12 -1.55 0.01 -2.72 0.00 0.00 0.00
H13 -2.79 0.89 -1.83 0.00 0.00 0.00
H14 0.40 2.38 -0.56 0.01 0.00 0.01
H15 -1.15 2.75 -1.32 0.01 0.00 0.01
H16 0.10 1.88 -2.23 0.00 -0.01 0.01
H17 -0.84 1.24 1.35 0.01 0.00 0.01
H18 -1.98 -0.07 1.00 0.00 0.00 0.00
H19 -2.38 1.59 0.57 0.00 0.00 0.00
H20 -0.26 -1.32 -0.32 0.01 0.00 0.00
H21 0.61 -0.53 -1.65 0.00 0.00 -0.01
H22 3.16 -0.25 1.03 -2.88 -1.82 -2.02
H23 2.56 -1.21 -0.59 0.14 0.08 0.08
H24 0.89 -0.93 2.53 -0.01 0.01 -0.01
H25 1.05 -2.71 2.77 -0.01 0.00 0.00

## CC[SiH2]OCCC(C)=O

atom x y z Fx Fy Fz
C1 -2.71 -0.03 2.52 0.01 -0.02 0.00
C2 -3.22 -0.28 1.10 0.00 -0.01 0.00
Si3 -1.97 -1.15 0.03 0.01 0.01 0.00
O4 -0.65 -0.18 -0.04 0.00 0.00 0.00
C5 0.53 -0.58 -0.73 0.00 0.01 -0.05
C6 1.51 0.56 -0.70 -0.03 -0.01 -0.01
C7 2.81 0.25 -1.40 -0.02 0.05 0.37
C8 3.84 1.35 -1.43 0.82 1.00 3.36
O9 3.01 -0.83 -1.91 0.08 0.07 -0.05
H10 -1.82 0.61 2.51 0.01 0.00 0.00
H11 -2.45 -0.96 3.02 0.00 0.01 0.00
H12 -3.47 0.47 3.13 -0.01 0.01 0.01
H13 -3.49 0.66 0.62 -0.01 0.01 0.00
H14 -4.12 -0.89 1.12 0.00 0.00 0.00
H15 -2.50 -1.38 -1.33 0.00 0.00 0.00
H16 -1.60 -2.46 0.61 0.00 0.00 0.01
H17 0.96 -1.47 -0.26 0.00 0.00 0.00
H18 0.29 -0.84 -1.77 0.00 0.00 0.02
H19 1.07 1.45 -1.16 -0.01 0.01 0.00
H20 1.73 0.84 0.34 0.01 0.00 -0.01
H21 4.16 1.75 -0.11 -1.03 -1.27 -4.19
H22 3.43 2.22 -1.94 0.06 0.10 0.29
H23 4.73 1.00 -1.94 0.12 0.05 0.26

## NCC[C@H](CO)c1ccc(N)cc1

atom x y z Fx Fy Fz
N1 1.05 2.39 -2.06 0.00 0.02 -0.03
C2 1.27 2.25 -0.62 -0.01 0.01 0.00
C3 -0.05 2.23 0.12 0.01 0.02 0.07
C4 -0.95 1.06 -0.27 0.55 -0.17 3.44
C5 -2.31 1.18 0.42 0.03 0.01 0.11
O6 -3.21 0.16 0.04 0.00 -0.03 -0.03
C7 -0.31 -0.28 0.05 0.01 -0.02 0.07
C8 -0.01 -0.65 1.36 0.01 -0.02 -0.01
C9 0.58 -1.88 1.64 0.00 0.00 0.02
C10 0.89 -2.77 0.62 0.00 -0.02 0.02
N11 1.53 -3.98 0.89 0.00 0.02 -0.02
C12 0.59 -2.41 -0.70 -0.02 0.03 0.00
C13 0.00 -1.18 -0.97 0.00 0.01 0.00
H14 0.68 3.31 -2.26 0.01 -0.03 0.00
H15 1.92 2.31 -2.56 -0.02 0.00 0.02
H16 1.90 3.04 -0.20 0.00 0.00 0.00
H17 1.79 1.30 -0.46 0.01 -0.01 0.01
H18 -0.58 3.17 -0.07 0.00 -0.01 0.00
H19 0.14 2.20 1.20 0.01 0.01 0.00
H20 -1.10 1.09 -1.26 -0.56 0.15 -3.65
H21 -2.17 1.19 1.51 -0.02 0.01 0.00
H22 -2.78 2.12 0.13 -0.01 0.01 -0.01
H23 -2.75 -0.68 0.16 -0.01 0.01 0.01
H24 -0.23 0.02 2.17 0.00 0.00 0.00
H25 0.81 -2.14 2.67 0.00 0.00 -0.02
H26 1.37 -4.70 0.20 0.00 0.00 0.01
H27 1.36 -4.33 1.82 0.00 -0.01 0.00
H28 0.82 -3.09 -1.51 0.00 -0.01 -0.01
H29 -0.23 -0.91 -1.99 0.00 0.00 -0.01

## CC(C)/C=C\C=C/C=O

atom x y z Fx Fy Fz
C1 2.09 -1.10 -1.24 -0.01 -0.01 0.02
C2 1.29 0.11 -0.76 0.01 -0.02 0.00
C3 2.18 1.35 -0.71 0.02 0.01 -0.02
C4 0.72 -0.16 0.59 -0.01 0.00 0.01
C5 -0.58 -0.18 0.96 0.00 0.01 -0.04
C6 -1.70 0.05 0.07 0.03 -0.03 0.09
C7 -3.01 0.03 0.41 2.54 -0.66 2.60
C8 -3.53 -0.24 1.75 0.08 -0.01 0.02
O9 -4.72 -0.24 1.99 0.00 0.00 -0.02
H10 2.52 -0.91 -2.23 0.01 0.00 -0.01
H11 1.46 -1.99 -1.31 0.00 0.01 0.00
H12 2.90 -1.32 -0.55 -0.01 0.00 0.00
H13 0.49 0.30 -1.48 -0.01 0.00 -0.01
H14 3.00 1.20 0.00 0.01 0.00 0.01
H15 2.63 1.55 -1.69 -0.01 -0.01 0.01
H16 1.62 2.23 -0.40 -0.01 0.01 0.00
H17 1.46 -0.35 1.36 0.01 0.00 0.00
H18 -0.79 -0.40 2.00 0.00 -0.01 0.01
H19 -1.46 0.27 -0.96 0.00 0.01 -0.01
H20 -3.70 0.21 -0.29 -2.66 0.69 -2.69
H21 -2.81 -0.45 2.54 0.00 -0.01 0.03

## O=C(O)CC(=O)CC(=O)O

atom x y z Fx Fy Fz
O1 -1.12 -0.67 -1.42 0.03 0.03 0.01
C2 -0.42 0.29 -1.63 -0.04 -0.02 -0.02
O3 -0.76 1.26 -2.50 -0.04 -0.02 -0.01
C4 0.92 0.58 -1.02 -0.05 0.01 0.03
C5 1.38 -0.40 0.04 0.12 -0.09 0.17
O6 2.55 -0.73 0.08 0.06 0.02 -0.06
C7 0.41 -0.97 1.05 1.79 -1.34 2.62
C8 -0.60 0.00 1.60 0.09 -0.10 0.21
O9 -0.71 1.16 1.30 0.02 0.01 -0.04
O10 -1.39 -0.60 2.50 -0.01 -0.01 -0.02
H11 -1.62 1.01 -2.87 0.04 0.01 0.02
H12 1.67 0.61 -1.81 0.02 -0.01 0.00
H13 0.87 1.57 -0.57 0.00 -0.02 0.00
H14 1.09 -1.49 2.03 -2.12 1.60 -3.03
H15 -0.15 -1.78 0.56 0.09 -0.09 0.14
H16 -2.01 0.07 2.82 -0.01 0.01 -0.01

## O=C(CO)C[C@H](O)F

atom x y z Fx Fy Fz
O1 0.09 0.56 -1.48 -0.01 -0.02 -0.01
C2 -0.27 -0.16 -0.56 0.09 -0.07 0.07
C3 -0.50 -1.62 -0.80 1.43 -1.11 1.16
O4 -0.34 -1.97 -2.14 -0.03 -0.02 0.17
C5 -0.49 0.38 0.83 -0.03 0.00 -0.01
C6 0.70 1.21 1.29 0.01 0.01 0.00
O7 0.95 2.30 0.51 0.00 -0.02 0.01
F8 1.80 0.35 1.29 0.00 0.01 0.00
H9 0.28 -2.21 -0.09 -1.61 1.27 -1.43
H10 -1.51 -1.88 -0.45 0.10 -0.07 0.05
H11 -0.02 -1.17 -2.59 0.04 0.03 0.01
H12 -1.38 1.01 0.82 0.01 0.00 0.00
H13 -0.66 -0.44 1.53 0.00 0.00 0.00
H14 0.58 1.55 2.31 0.00 0.00 0.00
H15 0.84 2.03 -0.41 0.00 0.01 0.00

## C#CC#CC[SiH3]

atom x y z Fx Fy Fz
C1 -0.43 2.91 2.65 0.00 0.07 0.06
C2 -0.43 1.92 1.95 0.00 -0.04 -0.03
C3 -0.43 0.80 1.16 0.00 -0.03 -0.03
C4 -0.44 -0.19 0.47 -0.01 0.09 0.01
C5 -0.41 -1.35 -0.40 -1.03 2.82 -1.81
Si6 0.79 -1.07 -1.84 -0.02 0.06 -0.02
H7 -0.44 3.77 3.27 0.00 -0.02 -0.02
H8 -1.40 -1.56 -0.80 -0.01 0.06 -0.04
H9 -0.12 -2.17 0.11 1.07 -2.99 1.88
H10 0.35 0.10 -2.61 0.01 -0.01 0.00
H11 2.14 -0.84 -1.30 -0.01 0.00 0.00
H12 0.80 -2.26 -2.70 0.00 -0.01 0.00

## N#CCCC(=O)O

atom x y z Fx Fy Fz
N1 0.30 3.07 1.54 0.00 -0.01 -0.01
C2 0.29 2.22 0.76 0.00 0.02 0.01
C3 0.28 1.13 -0.22 -0.22 0.00 0.09
C4 -0.13 -0.18 0.44 -3.07 0.32 1.35
C5 -0.14 -1.30 -0.56 -0.24 -0.04 0.10
O6 0.16 -1.20 -1.72 0.02 0.04 0.00
O7 -0.52 -2.46 0.00 0.02 -0.02 -0.03
H8 -0.41 1.38 -1.02 0.02 0.00 0.00
H9 1.27 1.04 -0.66 0.04 -0.04 0.00
H10 0.55 -0.45 1.25 -0.20 0.02 0.08
H11 -1.32 -0.09 0.97 3.62 -0.30 -1.61
H12 -0.50 -3.13 -0.70 0.01 0.02 0.02